Bonds broken and formed (calculated, isolated molecules, 298.15 K, bond dissociation enthalpies in kJ/mol, ±1.8 kJ/mol)

NCCCF + ClCl → Cl + NCC(Cl)CF: ΔH -128.5 kJ/mol
  broken: H-C in NCCCF 419.8, Cl-Cl in ClCl 242.0
  formed: H-Cl in Cl 431.1, C-Cl in NCC(Cl)CF 359.2

NCCCO + Cl → NCCCCl + O: ΔH -17.8 kJ/mol
  broken: C-O in NCCCO 405.8, Cl-H in Cl 431.1
  formed: C-Cl in NCCCCl 358.3, O-H in O 496.4

NCCC[N+](=O)[O-] + CCl → C + NCC(Cl)C[N+](=O)[O-]: ΔH -21.0 kJ/mol
  broken: H-C in NCCC[N+](=O)[O-] 415.7, C-Cl in CCl 349.7
  formed: H-C in C 438.0, C-Cl in NCC(Cl)C[N+](=O)[O-] 348.4